## Bond lengths and angles, computed (gas phase, atoms numbered as in the SMILES, hydrogens last)

### CCO[C@H]1[C@H]2CCC[C@H]2CC[C@@H]1Br

bond,length (Å)
C1-C2,1.509
C2-O3,1.415
O3-C4,1.412
C4-C5,1.531
C5-C6,1.538
C6-C7,1.547
C7-C8,1.542
C8-C9,1.529
C9-C10,1.525
C10-C11,1.525
C11-C12,1.517
C12-Br13,1.955
C12-C4,1.516
C9-C5,1.535

angle,value (degrees)
C1-C2-O3,108.0
C2-O3-C4,113.6
O3-C4-C5,111.4
O3-C4-C12,107.9
C5-C4-C12,111.6
C4-C5-C6,114.9
C4-C5-C9,114.6
C6-C5-C9,104.1
C5-C6-C7,105.4
C6-C7-C8,105.9
C7-C8-C9,104.6
C8-C9-C10,112.1
C8-C9-C5,101.9
C10-C9-C5,111.0

### CCO[C@H]1[C@H]2CCC[C@@H]2CC[C@H]1Br

bond,length (Å)
C1-C2,1.508
C2-O3,1.420
O3-C4,1.414
C4-C5,1.524
C5-C6,1.526
C6-C7,1.552
C7-C8,1.547
C8-C9,1.523
C9-C10,1.517
C10-C11,1.533
C11-C12,1.520
C12-Br13,1.956
C12-C4,1.527
C9-C5,1.526

angle,value (degrees)
C1-C2-O3,107.7
C2-O3-C4,114.1
O3-C4-C5,109.7
O3-C4-C12,110.2
C5-C4-C12,106.9
C4-C5-C6,117.6
C4-C5-C9,111.4
C6-C5-C9,103.1
C5-C6-C7,104.3
C6-C7-C8,106.0
C7-C8-C9,103.9
C8-C9-C10,118.6
C8-C9-C5,101.9
C10-C9-C5,111.2